Computed conformers (isolated molecules, atoms numbered as in the SMILES, hydrogens last, from a machine-learned potential, ±0.4 kJ/mol):

**ONc1c(/C=C\c2cncnc2)ccc2cnccc12**

{"conformer": "1", "shape": "H21-O1-N2-C3 -130°; O1-N2-C3-C4 -106°; C3-C4-C5-C6 -137°; C5-C6-C7-C8 -148°", "relative_energy_kj_per_mol": 0.0}
{"conformer": "2", "shape": "H21-O1-N2-C3 -52°; O1-N2-C3-C4 124°; C3-C4-C5-C6 -61°; C5-C6-C7-C8 -36°", "relative_energy_kj_per_mol": 4.5}
{"conformer": "3", "shape": "H21-O1-N2-C3 119°; O1-N2-C3-C4 -120°; C3-C4-C5-C6 -53°; C5-C6-C7-C8 -40°", "relative_energy_kj_per_mol": 8.9}

**C#Cn1c(C(=O)Nc2snc(NN)c2O)nnc1C(F)(F)F**

{"conformer": "1", "shape": "N3-C4-C5-O6 -1°; C4-C5-N7-C8 180°; C5-N7-C8-S9 0°; N10-C11-N12-N13 -146°; C11-N12-N13-H26 -155°", "relative_energy_kj_per_mol": 0.0}
{"conformer": "2", "shape": "N3-C4-C5-O6 1°; C4-C5-N7-C8 -177°; C5-N7-C8-S9 153°; N10-C11-N12-N13 16°; C11-N12-N13-H26 30°; hydrogen bond O15-H···O6 1.76 Å", "relative_energy_kj_per_mol": 2.5}
{"conformer": "3", "shape": "N3-C4-C5-O6 -1°; C4-C5-N7-C8 179°; C5-N7-C8-S9 -179°; N10-C11-N12-N13 17°; C11-N12-N13-H26 30°; hydrogen bond O15-H···O6 1.73 Å", "relative_energy_kj_per_mol": 3.8}
{"conformer": "4", "shape": "N3-C4-C5-O6 0°; C4-C5-N7-C8 180°; C5-N7-C8-S9 -1°; N10-C11-N12-N13 10°; C11-N12-N13-H26 26°", "relative_energy_kj_per_mol": 11.9}

**C=CO[C@H](/C=C\C#CC)c1ccco1**

{"conformer": "1", "shape": "C1-C2-O3-C4 0°; C2-O3-C4-C5 -77°; O3-C4-C5-C6 134°; O3-C4-C10-C11 13°", "relative_energy_kj_per_mol": 0.0}
{"conformer": "2", "shape": "C1-C2-O3-C4 -2°; C2-O3-C4-C5 -166°; O3-C4-C5-C6 129°; O3-C4-C10-C11 40°", "relative_energy_kj_per_mol": 1.9}
{"conformer": "3", "shape": "C1-C2-O3-C4 0°; C2-O3-C4-C5 -165°; O3-C4-C5-C6 137°; O3-C4-C10-C11 -131°", "relative_energy_kj_per_mol": 2.0}
{"conformer": "4", "shape": "C1-C2-O3-C4 174°; C2-O3-C4-C5 -70°; O3-C4-C5-C6 114°; O3-C4-C10-C11 -111°", "relative_energy_kj_per_mol": 4.8}
{"conformer": "5", "shape": "C1-C2-O3-C4 -1°; C2-O3-C4-C5 -165°; O3-C4-C5-C6 -161°; O3-C4-C10-C11 57°", "relative_energy_kj_per_mol": 5.2}

**COCCc1cccc(C)c1**

{"conformer": "1", "shape": "C1-O2-C3-C4 -179°; O2-C3-C4-C5 180°; C3-C4-C5-C6 -89°", "relative_energy_kj_per_mol": 0.0}
{"conformer": "2", "shape": "C1-O2-C3-C4 177°; O2-C3-C4-C5 -68°; C3-C4-C5-C6 -97°", "relative_energy_kj_per_mol": 1.3}
{"conformer": "3", "shape": "C1-O2-C3-C4 -175°; O2-C3-C4-C5 70°; C3-C4-C5-C6 -76°", "relative_energy_kj_per_mol": 1.8}
{"conformer": "4", "shape": "C1-O2-C3-C4 -78°; O2-C3-C4-C5 -177°; C3-C4-C5-C6 -90°", "relative_energy_kj_per_mol": 4.6}
{"conformer": "5", "shape": "C1-O2-C3-C4 77°; O2-C3-C4-C5 178°; C3-C4-C5-C6 -85°", "relative_energy_kj_per_mol": 4.7}

**CCOc1ccccc1/C=C/c1ccccc1**

{"conformer": "1", "shape": "C1-C2-O3-C4 180°; C2-O3-C4-C5 0°; C8-C9-C10-C11 25°; C10-C11-C12-C13 -168°", "relative_energy_kj_per_mol": 0.0}
{"conformer": "2", "shape": "C1-C2-O3-C4 -77°; C2-O3-C4-C5 -7°; C8-C9-C10-C11 -22°; C10-C11-C12-C13 -11°", "relative_energy_kj_per_mol": 5.3}
{"conformer": "3", "shape": "C1-C2-O3-C4 -76°; C2-O3-C4-C5 -8°; C8-C9-C10-C11 -17°; C10-C11-C12-C13 6°", "relative_energy_kj_per_mol": 5.6}
{"conformer": "4", "shape": "C1-C2-O3-C4 -175°; C2-O3-C4-C5 -100°; C8-C9-C10-C11 27°; C10-C11-C12-C13 16°", "relative_energy_kj_per_mol": 7.9}

**CCOc1ccccc1/C=C\c1ccccc1**

{"conformer": "1", "shape": "C1-C2-O3-C4 -172°; C2-O3-C4-C5 -14°; C8-C9-C10-C11 135°; C10-C11-C12-C13 155°", "relative_energy_kj_per_mol": 0.0}
{"conformer": "2", "shape": "C1-C2-O3-C4 -179°; C2-O3-C4-C5 -1°; C8-C9-C10-C11 -44°; C10-C11-C12-C13 -37°", "relative_energy_kj_per_mol": 1.7}
{"conformer": "3", "shape": "C1-C2-O3-C4 177°; C2-O3-C4-C5 2°; C8-C9-C10-C11 42°; C10-C11-C12-C13 -144°", "relative_energy_kj_per_mol": 1.7}
{"conformer": "4", "shape": "C1-C2-O3-C4 -79°; C2-O3-C4-C5 -3°; C8-C9-C10-C11 41°; C10-C11-C12-C13 41°", "relative_energy_kj_per_mol": 6.8}